Calculated conformers (isolated molecules, atoms numbered as in the SMILES, hydrogens last, from a machine-learned potential, ±0.4 kJ/mol):

CS(=O)(=O)[C@@H]1NCCO[C@H]2CCCC[C@@H]21:

conformer,shape,relative energy (kJ/mol)
1,C1-S2-C5-N6 -76°; O9 on C10 equatorial; C5 on C15 equatorial,0.0
2,C1-S2-C5-N6 56°; O9 on C10 equatorial; C5 on C15 equatorial,1.2
3,C1-S2-C5-N6 -143°; O9 on C10 equatorial; C5 on C15 equatorial,4.3
4,C1-S2-C5-N6 -35°; O9 on C10 equatorial; C5 on C15 equatorial,9.7
5,C1-S2-C5-N6 68°,13.2

CS(=O)(=O)[C@@H]1NCCS1:

conformer,shape,relative energy (kJ/mol)
1,C1-S2-C5-N6 -62°,0.0
2,C1-S2-C5-N6 -72°; hydrogen bond N6-H···O4 2.27 Å,4.0
3,C1-S2-C5-N6 179°,5.0
4,C1-S2-C5-N6 170°,6.9
5,C1-S2-C5-N6 52°,8.0

CS(=O)(=O)[C@@H]1NCCc2ccc3c(c21)CCO[C@@H](F)C3:

conformer,shape,relative energy (kJ/mol)
1,C1-S2-C5-N6 62°,0.0
2,C1-S2-C5-N6 -163°,4.8
3,C1-S2-C5-N6 -48°,6.4
4,C1-S2-C5-N6 122°; hydrogen bond N6-H···O4 2.27 Å,7.1
5,C1-S2-C5-N6 103°; hydrogen bond N6-H···O3 2.19 Å,7.2

CS(=O)(=O)[C@@H]1NCCc2ccc3c(c21)CCO[C@H](F)C3:

conformer,shape,relative energy (kJ/mol)
1,C1-S2-C5-N6 -47°,0.0
2,C1-S2-C5-N6 98°,7.1
3,C1-S2-C5-N6 99°,16.2
4,C1-S2-C5-N6 -53°,20.5
5,C1-S2-C5-N6 -51°,21.3

CS(=O)(=O)[C@@H]1NCSC[C@@H]1Nc1cncnn1:

conformer,shape,relative energy (kJ/mol)
1,C1-S2-C5-N6 -63°; C9-C10-N11-C12 77°; C10-N11-C12-C13 167°; S2 on C5 equatorial; N11 on C10 axial; hydrogen bond N11-H···O4 2.09 Å,0.0
2,C1-S2-C5-N6 -57°; C9-C10-N11-C12 167°; C10-N11-C12-C13 166°; S2 on C5 axial; N11 on C10 equatorial,2.0
3,C1-S2-C5-N6 -58°; C9-C10-N11-C12 75°; C10-N11-C12-C13 -176°; S2 on C5 axial; N11 on C10 equatorial; hydrogen bond N11-H···O3 1.97 Å,3.6
4,C1-S2-C5-N6 64°; C9-C10-N11-C12 67°; C10-N11-C12-C13 -165°; S2 on C5 equatorial; N11 on C10 axial,6.2
5,C1-S2-C5-N6 43°; C9-C10-N11-C12 101°; C10-N11-C12-C13 43°; S2 on C5 equatorial; N11 on C10 axial,12.9

CS(=O)(=O)[C@@H]1NCSC[C@H]1Nc1cncnn1:

conformer,shape,relative energy (kJ/mol)
1,C1-S2-C5-N6 -66°; C9-C10-N11-C12 -170°; C10-N11-C12-C13 -175°; S2 on C5 axial; N11 on C10 axial,0.0
2,C1-S2-C5-N6 -57°; C9-C10-N11-C12 -172°; C10-N11-C12-C13 22°,2.7
3,C1-S2-C5-N6 71°; C9-C10-N11-C12 -81°; C10-N11-C12-C13 -169°; S2 on C5 equatorial; N11 on C10 equatorial; hydrogen bond N6-H···O4 2.28 Å; hydrogen bond N11-H···O3 2.01 Å,4.1
4,C1-S2-C5-N6 -158°; C9-C10-N11-C12 -72°; C10-N11-C12-C13 165°; S2 on C5 axial; N11 on C10 axial,6.1
5,C1-S2-C5-N6 -86°; C9-C10-N11-C12 -172°; C10-N11-C12-C13 -171°; S2 on C5 axial; N11 on C10 axial,10.1